Conformers (calculated, isolated molecules, atoms numbered as in the SMILES, hydrogens last, machine-learned potential, ±0.4 kJ/mol)

**C[C@@H](O)/C=C\c1ccncc1**

conformer,shape,energy above the lowest (kJ/mol)
1,C1-C2-O3-H16 -179°; C1-C2-C4-C5 113°; C4-C5-C6-C7 142°,0.00
2,C1-C2-O3-H16 69°; C1-C2-C4-C5 147°; C4-C5-C6-C7 35°,1.69
3,C1-C2-O3-H16 166°; C1-C2-C4-C5 132°; C4-C5-C6-C7 -140°,2.76
4,C1-C2-O3-H16 -47°; C1-C2-C4-C5 141°; C4-C5-C6-C7 40°,2.93
5,C1-C2-O3-H16 173°; C1-C2-C4-C5 -109°; C4-C5-C6-C7 -140°,11.41

**C/C=C\[C@@H](O)C(N)=O**

conformer,shape,energy above the lowest (kJ/mol)
1,C2-C3-C4-O5 133°; C3-C4-O5-H15 136°; C3-C4-C6-N7 48°; C4-C6-N7-H16 -18°; hydrogen bond O5-H···O8 1.98 Å,0.00
2,C2-C3-C4-O5 129°; C3-C4-O5-H15 134°; C3-C4-C6-N7 49°; C4-C6-N7-H16 -177°; hydrogen bond O5-H···O8 1.98 Å,0.06
3,C2-C3-C4-O5 -63°; C3-C4-O5-H15 145°; C3-C4-C6-N7 42°; C4-C6-N7-H16 -20°; hydrogen bond O5-H···O8 2.00 Å,7.18
4,C2-C3-C4-O5 156°; C3-C4-O5-H15 -163°; C3-C4-C6-N7 -99°; C4-C6-N7-H16 1°,9.71

**C/C=C\[C@@H](O)C1CCC1**

conformer,shape,energy above the lowest (kJ/mol)
1,C2-C3-C4-O5 126°; C3-C4-O5-H16 -53°; C3-C4-C6-C7 174°,0.00
2,C2-C3-C4-O5 121°; C3-C4-O5-H16 -50°; C3-C4-C6-C7 -170°,0.76
3,C2-C3-C4-O5 137°; C3-C4-O5-H16 173°; C3-C4-C6-C7 71°,2.42
4,C2-C3-C4-O5 123°; C3-C4-O5-H16 -51°; C3-C4-C6-C7 -171°,4.92